# Conformers, computed (gas phase, atoms numbered as in the SMILES, hydrogens last, ±0.1 kcal/mol)

## NS(=O)(=O)c1ccnc(C#C[C@@H]2CSCC[C@@H]3CCCC[C@@H]32)c1

conformer: shape | relative energy (kcal/mol)
1: H24-N1-S2-O3 -3°; N1-S2-C5-C6 -91°; C16 on C17 axial; C12 on C22 equatorial | 0.00
2: H24-N1-S2-O3 -133°; N1-S2-C5-C6 90°; C16 on C17 axial; C12 on C22 equatorial | 0.01
3: H24-N1-S2-O3 2°; N1-S2-C5-C6 89°; C16 on C17 axial; C12 on C22 equatorial | 0.05
4: H24-N1-S2-O3 -3°; N1-S2-C5-C6 89°; C16 on C17 axial; C12 on C22 equatorial | 0.06
5: H24-N1-S2-O3 131°; N1-S2-C5-C6 89°; C16 on C17 equatorial; C12 on C22 axial | 0.48

## NS(=O)(=O)c1ccnc(C#C[C@@H]2CSCC[C@@H]3CCCC[C@H]32)c1

1: H24-N1-S2-O3 -1°; N1-S2-C5-C6 -91°; C16 on C17 equatorial; C12 on C22 equatorial | 0.00
2: H24-N1-S2-O3 -3°; N1-S2-C5-C6 90°; C16 on C17 equatorial; C12 on C22 equatorial | 0.09
3: H24-N1-S2-O3 133°; N1-S2-C5-C6 -89°; C16 on C17 equatorial; C12 on C22 equatorial | 1.68
4: H24-N1-S2-O3 -2°; N1-S2-C5-C6 91° | 3.42

## NS(=O)(=O)c1ccnc(C#C[C@@H]2CSCC[C@H]3CCCC[C@@H]32)c1

1: H24-N1-S2-O3 -131°; N1-S2-C5-C6 -89°; C16 on C17 equatorial; C12 on C22 equatorial | 0.00
2: H24-N1-S2-O3 -3°; N1-S2-C5-C6 91°; C16 on C17 equatorial; C12 on C22 equatorial | 0.14
3: H24-N1-S2-O3 -3°; N1-S2-C5-C6 90°; C16 on C17 equatorial; C12 on C22 equatorial | 0.15
4: H24-N1-S2-O3 -4°; N1-S2-C5-C6 88°; C16 on C17 equatorial; C12 on C22 equatorial | 0.17
5: H24-N1-S2-O3 1°; N1-S2-C5-C6 89°; C16 on C17 equatorial; C12 on C22 equatorial | 0.25

## NS(=O)(=O)c1ccnc(C#C[C@@H]2CSCC[C@H]3CCCC[C@H]32)c1

1: H24-N1-S2-O3 -136°; N1-S2-C5-C6 83°; C16 on C17 axial; C12 on C22 equatorial | 0.00
2: H24-N1-S2-O3 2°; N1-S2-C5-C6 89°; C16 on C17 equatorial; C12 on C22 axial | 1.06
3: H24-N1-S2-O3 3°; N1-S2-C5-C6 92°; C16 on C17 equatorial; C12 on C22 axial | 1.06
4: H24-N1-S2-O3 0°; N1-S2-C5-C6 -88°; C16 on C17 axial; C12 on C22 equatorial | 1.07
5: H24-N1-S2-O3 -135°; N1-S2-C5-C6 -99°; C16 on C17 axial; C12 on C22 equatorial | 1.77

## C=C[C@@H](CN)C[C@@H](C=C)OC

1: C1-C2-C3-C4 114°; C2-C3-C4-N5 -61°; C3-C4-N5-H18 52°; C2-C3-C6-C7 -179°; C3-C6-C7-C8 -174° | 0.00
2: C1-C2-C3-C4 107°; C2-C3-C4-N5 -63°; C3-C4-N5-H18 -63°; C2-C3-C6-C7 56°; C3-C6-C7-C8 160° | 0.70
3: C1-C2-C3-C4 117°; C2-C3-C4-N5 180°; C3-C4-N5-H18 -65°; C2-C3-C6-C7 -68°; C3-C6-C7-C8 161°; hydrogen bond N5-H···O10 2.25 Å | 0.84
4: C1-C2-C3-C4 109°; C2-C3-C4-N5 -173°; C3-C4-N5-H18 -170°; C2-C3-C6-C7 57°; C3-C6-C7-C8 159° | 1.64
5: C1-C2-C3-C4 -11°; C2-C3-C4-N5 -167°; C3-C4-N5-H18 56°; C2-C3-C6-C7 169°; C3-C6-C7-C8 -174° | 1.68

## C=C[C@@H](CN)C[C@H](C=C)OC

1: C1-C2-C3-C4 113°; C2-C3-C4-N5 59°; C3-C4-N5-H18 166°; C2-C3-C6-C7 62°; C3-C6-C7-C8 -178° | 0.00
2: C1-C2-C3-C4 124°; C2-C3-C4-N5 68°; C3-C4-N5-H18 -161°; C2-C3-C6-C7 178°; C3-C6-C7-C8 -160°; hydrogen bond N5-H···O10 2.25 Å | 0.12
3: C1-C2-C3-C4 132°; C2-C3-C4-N5 -56°; C3-C4-N5-H18 -59°; C2-C3-C6-C7 65°; C3-C6-C7-C8 -179° | 0.41
4: C1-C2-C3-C4 111°; C2-C3-C4-N5 68°; C3-C4-N5-H18 -71°; C2-C3-C6-C7 -178°; C3-C6-C7-C8 -57° | 1.25
5: C1-C2-C3-C4 113°; C2-C3-C4-N5 -179°; C3-C4-N5-H18 -179°; C2-C3-C6-C7 -82°; C3-C6-C7-C8 179° | 1.27